Bond lengths and angles of FC(F)(F)/C=C\CCl (computed, isolated molecules, atoms numbered as in the SMILES, hydrogens last)

bond	length (Å)
F1-C2	1.335
C2-F3	1.340
C2-F4	1.342
C2-C5	1.498
C5=C6	1.331
C6-C7	1.490
C7-Cl8	1.789

angle	value (degrees)
F1-C2-F3	107.3
F1-C2-F4	107.2
F1-C2-C5	110.6
F3-C2-F4	106.5
F3-C2-C5	112.4
F4-C2-C5	112.5
C2-C5-C6	124.0
C5-C6-C7	125.9
C6-C7-Cl8	109.4